# Calculated reaction energies (gas phase, 298.15 K, ±0.7 kcal/mol)

| reaction | reaction enthalpy (kcal/mol) | Gibbs energy of reaction (kcal/mol) |
| --- | --- | --- |
| C#CCC(N)OC + ClCl = C#CC(Cl)C(N)OC + Cl | -25.2 | -25.0 |
| CCCNS(=O)(=O)c1cccc(F)c1 + O[N+](=O)[O-] = CCCNS(=O)(=O)c1cc(F)cc([N+](=O)[O-])c1 + O | -27.2 | -25.8 |
| CP(C)C(CC=O)CCO + ClCl = CP(CCl)C(CC=O)CCO + Cl | -25.1 | -25.0 |
| C[Si](C)(C)C(CO)Cc1snnc1F + C = CCc1snnc1F + C[Si](C)(C)CCO | 4.1 | 0.1 |
| NC(=O)c1cccc(C2CC2)n1 + [H][H] = CC(C)c1cccc(C(N)=O)n1 | -35.7 | -27.9 |
| CN(C)CC(=O)Nc1cccc(C=O)c1 + O = CN(C)CC(=O)Nc1cccc(C(O)O)c1 | -3.1 | 8.3 |
| CCCC(C)(C)C + ClCl = CCCC(C)(C)CCl + Cl | -29.3 | -28.6 |
| CCc1cccc(S)c1CO + ClCl = OCc1c(S)cccc1CCCl + Cl | -28.0 | -28.1 |
| CN(C)CC(=O)CCO + C = CCN(C)C + O=CCCO | 9.3 | 6.9 |
| O=C(O)c1nc(F)co1 + C = Cc1nc(F)co1 + O=CO | -0.2 | -2.8 |
| CS(=O)(=O)OCC=CCCO + BrBr = CS(=O)(=O)OCC(Br)C(Br)CCO | -24.9 | -13.7 |
| NC(=O)C1CCN(C(=O)O)C1 + CO = COC(=O)N1CCC(C(N)=O)C1 + O | -4.1 | -3.0 |